Bond strengths of COc1oncc1CO (computed, isolated molecules, 298.15 K, ±0.5 kcal/mol)

bond: radicals formed; bond dissociation enthalpy (kcal/mol)
C-O: methyl radical ([CH3]) + [O]c1oncc1CO; 53.2
C-O: [CH2]c1cnoc1OC + hydroxyl radical ([OH]); 82.9
C-H: COc1oncc1[CH]O + hydrogen atom ([H]); 87.6
C-H: [CH2]Oc1oncc1CO + hydrogen atom ([H]); 99.5
O-H: COc1oncc1C[O] + hydrogen atom ([H]); 106.2
C-C: COc1[c]cno1 + [CH2]O; 107.7
C-O: methoxy radical (C[O]) + OCc1[c]onc1; 109.1
C-H: COc1on[c]c1CO + hydrogen atom ([H]); 116.1